Bonds broken and formed, calculated (isolated molecules, 298.15 K, bond dissociation enthalpies in kJ/mol, ±2 kJ/mol):

CCC=NCC(N)=O + ammonia (N) -> urea (NC(N)=O) + CCC=NC; broken C-C in CCC=NCC(N)=O 326.2, N-H in ammonia (N) 448.6; formed C-N in urea (NC(N)=O) 405.5, C-H in CCC=NC 372.4; ΔH 774.8 - 777.9 = -3.1 kJ/mol

CCC=NCC1CC1 + bromine (BrBr) -> CCC=NBr + BrCC1CC1; broken N-C in CCC=NCC1CC1 303.1, Br-Br in bromine (BrBr) 192.5; formed N-Br in CCC=NBr 185.1, C-Br in BrCC1CC1 287.7; ΔH 495.6 - 472.8 = 22.8 kJ/mol